# Bond strengths (computed, gas phase, 298.15 K, ±2 kJ/mol)

## CC#CCC(=O)N(C)CCCl

{"bond": "C-C", "radicals_formed": "[CH2]C#CC + CN([C]=O)CCCl", "bond_dissociation_enthalpy_kj_per_mol": 309.5}
{"bond": "C-C", "radicals_formed": "[CH2]N(C)C(=O)CC#CC + [CH2]Cl", "bond_dissociation_enthalpy_kj_per_mol": 346.0}
{"bond": "C-Cl", "radicals_formed": "[CH2]CN(C)C(=O)CC#CC + [Cl]", "bond_dissociation_enthalpy_kj_per_mol": 359.9}
{"bond": "C-H", "radicals_formed": "CC#C[CH]C(=O)N(C)CCCl + [H]", "bond_dissociation_enthalpy_kj_per_mol": 361.5}
{"bond": "C-N", "radicals_formed": "CC#CCC(=O)[N]CCCl + [CH3]", "bond_dissociation_enthalpy_kj_per_mol": 376.5}
{"bond": "C-N", "radicals_formed": "CC#CCC(=O)[N]C + [CH2]CCl", "bond_dissociation_enthalpy_kj_per_mol": 377.1}
{"bond": "C-H", "radicals_formed": "[CH2]C#CCC(=O)N(C)CCCl + [H]", "bond_dissociation_enthalpy_kj_per_mol": 380.9}
{"bond": "C-N", "radicals_formed": "CC#CC[C]=O + C[N]CCCl", "bond_dissociation_enthalpy_kj_per_mol": 384.0}
{"bond": "C-H", "radicals_formed": "CC#CCC(=O)N(C)[CH]CCl + [H]", "bond_dissociation_enthalpy_kj_per_mol": 387.1}
{"bond": "C-H", "radicals_formed": "[CH2]N(CCCl)C(=O)CC#CC + [H]", "bond_dissociation_enthalpy_kj_per_mol": 389.5}
{"bond": "C-H", "radicals_formed": "CC#CCC(=O)N(C)C[CH]Cl + [H]", "bond_dissociation_enthalpy_kj_per_mol": 412.5}
{"bond": "C-C", "radicals_formed": "[C]#CC + [CH2]C(=O)N(C)CCCl", "bond_dissociation_enthalpy_kj_per_mol": 501.7}
{"bond": "C-C", "radicals_formed": "[CH3] + [C]#CCC(=O)N(C)CCCl", "bond_dissociation_enthalpy_kj_per_mol": 527.2}

## NC(=O)CSCBr

{"bond": "C-Br", "radicals_formed": "[CH2]SCC(N)=O + [Br]", "bond_dissociation_enthalpy_kj_per_mol": 259.9}
{"bond": "C-S", "radicals_formed": "[CH2]C(N)=O + [S]CBr", "bond_dissociation_enthalpy_kj_per_mol": 300.5}
{"bond": "C-S", "radicals_formed": "NC(=O)C[S] + [CH2]Br", "bond_dissociation_enthalpy_kj_per_mol": 302.4}
{"bond": "C-C", "radicals_formed": "N[C]=O + [CH2]SCBr", "bond_dissociation_enthalpy_kj_per_mol": 337.1}
{"bond": "C-H", "radicals_formed": "NC(=O)[CH]SCBr + [H]", "bond_dissociation_enthalpy_kj_per_mol": 376.7}
{"bond": "C-H", "radicals_formed": "NC(=O)CS[CH]Br + [H]", "bond_dissociation_enthalpy_kj_per_mol": 390.5}
{"bond": "C-N", "radicals_formed": "[NH2] + O=[C]CSCBr", "bond_dissociation_enthalpy_kj_per_mol": 412.4}
{"bond": "N-H", "radicals_formed": "[NH]C(=O)CSCBr + [H]", "bond_dissociation_enthalpy_kj_per_mol": 470.7}

## C=CC=CCOCC=C

{"bond": "C-O", "radicals_formed": "[CH2]C=CC=C + C=CC[O]", "bond_dissociation_enthalpy_kj_per_mol": 275.3}
{"bond": "C-O", "radicals_formed": "C=CC=CC[O] + [CH2]C=C", "bond_dissociation_enthalpy_kj_per_mol": 297.6}
{"bond": "C-H", "radicals_formed": "C=CC=C[CH]OCC=C + [H]", "bond_dissociation_enthalpy_kj_per_mol": 318.1}
{"bond": "C-H", "radicals_formed": "C=C[CH]OCC=CC=C + [H]", "bond_dissociation_enthalpy_kj_per_mol": 338.0}
{"bond": "C-C", "radicals_formed": "[CH2]OCC=CC=C + [CH]=C", "bond_dissociation_enthalpy_kj_per_mol": 407.5}
{"bond": "C-C", "radicals_formed": "[CH]=CC=C + [CH2]OCC=C", "bond_dissociation_enthalpy_kj_per_mol": 412.6}
{"bond": "C-H", "radicals_formed": "C=[C]C=CCOCC=C + [H]", "bond_dissociation_enthalpy_kj_per_mol": 424.9}
{"bond": "C-H", "radicals_formed": "C=C[C]=CCOCC=C + [H]", "bond_dissociation_enthalpy_kj_per_mol": 431.1}
{"bond": "C-H", "radicals_formed": "C=[C]COCC=CC=C + [H]", "bond_dissociation_enthalpy_kj_per_mol": 456.4}
{"bond": "C-H", "radicals_formed": "C=CC=[C]COCC=C + [H]", "bond_dissociation_enthalpy_kj_per_mol": 463.2}
{"bond": "C-H", "radicals_formed": "[CH]=CCOCC=CC=C + [H]", "bond_dissociation_enthalpy_kj_per_mol": 469.2}
{"bond": "C-H", "radicals_formed": "[CH]=CC=CCOCC=C + [H]", "bond_dissociation_enthalpy_kj_per_mol": 469.3}
{"bond": "C-C", "radicals_formed": "[CH]=C + [CH]=CCOCC=C", "bond_dissociation_enthalpy_kj_per_mol": 487.7}

## CSc1ccccc1O

{"bond": "C-S", "radicals_formed": "[CH3] + Oc1ccccc1[S]", "bond_dissociation_enthalpy_kj_per_mol": 264.3}
{"bond": "O-H", "radicals_formed": "CSc1ccccc1[O] + [H]", "bond_dissociation_enthalpy_kj_per_mol": 361.2}
{"bond": "C-S", "radicals_formed": "C[S] + Oc1[c]cccc1", "bond_dissociation_enthalpy_kj_per_mol": 376.0}
{"bond": "C-H", "radicals_formed": "[CH2]Sc1ccccc1O + [H]", "bond_dissociation_enthalpy_kj_per_mol": 400.3}
{"bond": "C-H", "radicals_formed": "CSc1cc[c]cc1O + [H]", "bond_dissociation_enthalpy_kj_per_mol": 471.4}
{"bond": "C-H", "radicals_formed": "CSc1[c]cccc1O + [H]", "bond_dissociation_enthalpy_kj_per_mol": 473.1}
{"bond": "C-H", "radicals_formed": "CSc1c[c]ccc1O + [H]", "bond_dissociation_enthalpy_kj_per_mol": 475.2}
{"bond": "C-O", "radicals_formed": "CSc1[c]cccc1 + [OH]", "bond_dissociation_enthalpy_kj_per_mol": 476.8}
{"bond": "C-H", "radicals_formed": "CSc1ccc[c]c1O + [H]", "bond_dissociation_enthalpy_kj_per_mol": 479.2}